**Reaction energies, calculated (gas phase, 298.15 K, from a machine-learned potential, ±0.6 kcal/mol)**

reaction: type, ΔH (kcal/mol), Gibbs energy of reaction (kcal/mol), log10 K
C#CCC=NCC(=O)O + [H][H] (hydrogen) = C#CCCNCC(=O)O: hydrogenation of the C=N bond, -22.9, -14.5, 10.6
C#CCC=NCC(=O)O + CO (methanol) = C#CCC=NCC(=O)OC + O (water): esterification with methanol, -4.4, -3.4, 2.5
C#CCC=NCC(C)=O + [H][H] (hydrogen) = C#CCC=NCC(C)O: hydrogenation of the C=O bond, -17.0, -7.8, 5.7
C#CCC=NCC(C)=O + ClCl (chlorine) = C#CCC=NCC(=O)CCl + Cl (hydrogen chloride): chlorination of a saturated carbon, -24.4, -23.6, 17.3
C#CCC=NCC=C + O (water) = C#CCC=NCC(C)O: addition of water to the C=C bond, -15.2, -3.6, 2.7
C#CCC=NCC=C + BrBr (bromine) = C#CCC=NCC(Br)CBr: addition of bromine to the C=C bond, -31.0, -19.2, 14.1
C#CCC=NCCN + C (methane) = C#CCC=NC + CCN (ethylamine): exchange of groups with methane, 5.4, 3.0, -2.2
C#CCC=NCCN + C (methane) = C#CC (propyne) + CC=NCCN: exchange of groups with methane, 0.5, -0.9, 0.6
C#CCC=NCCO = C#CCC=NCC=O + [H][H] (hydrogen): loss of hydrogen from the alcohol, 20.1, 10.8, -7.9
C#CCC=NCCO + C (methane) = C#CCC=NCC + CO (methanol): exchange of groups with methane, 6.9, 4.5, -3.3
C#CCC=NCCc1ccccc1 + ClCl (chlorine) = C#CCC=NCCc1ccc(Cl)cc1 + Cl (hydrogen chloride): chlorination of the aromatic ring, -30.0, -29.0, 21.3
C#CCC=NCCc1ccccc1 + ClCl (chlorine) = C#CC(Cl)C=NCCc1ccccc1 + Cl (hydrogen chloride): chlorination of a saturated carbon, -25.7, -24.8, 18.2
C#CCC=NCCl + C (methane) = C#CC (propyne) + CC=NCCl: exchange of groups with methane, 0.0, -1.3, 1.0
C#CCC=NCCl + [H][H] (hydrogen) = C#CCCNCCl: hydrogenation of the C=N bond, -28.2, -19.1, 14.0
C#CCC=NCOC + ClCl (chlorine) = C#CCC=NC(Cl)OC + Cl (hydrogen chloride): chlorination of a saturated carbon, -32.7, -32.0, 23.4
C#CCC=NCOC + C (methane) = C#CCC (ethylacetylene) + C=NCOC: exchange of groups with methane, 6.8, 5.5, -4.0
C#CCC=NCSC + C (methane) = C#CCC (ethylacetylene) + C=NCSC: exchange of groups with methane, 7.1, 5.2, -3.8
C#CCC=NCSC + OO (hydrogen peroxide) = C#CCC=NCS(C)=O + O (water): oxidation of the sulfur atom with hydrogen peroxide, -53.4, -51.5, 37.7
C#CCC=NC[N+](=O)[O-] + [H][H] (hydrogen) = C=CCC=NC[N+](=O)[O-]: hydrogenation of the C#C bond to C=C, -41.4, -32.3, 23.7
C#CCC=NC[N+](=O)[O-] + ClCl (chlorine) = C#CCC=NC(Cl)[N+](=O)[O-] + Cl (hydrogen chloride): chlorination of a saturated carbon, -27.0, -26.2, 19.2
C#CCC=NCc1ccccc1 + [H][H] (hydrogen) = C=CCC=NCc1ccccc1: hydrogenation of the C#C bond to C=C, -40.8, -31.9, 23.4
C#CCC=NCc1ccccc1 + [H][H] (hydrogen) = C#CCCNCc1ccccc1: hydrogenation of the C=N bond, -22.7, -13.5, 9.9
C#CCN=CCBr + Cl (hydrogen chloride) = C#CCN=CCCl + Br (hydrogen bromide): exchange of bromine for chlorine, 2.7, 2.6, -1.9
C#CCN=CCBr + C (methane) = C#C (acetylene) + CCN=CCBr: exchange of groups with methane, 3.3, 3.3, -2.4